# Computed deprotonation enthalpies of CSCOCS (isolated molecules, 298.15 K, ±0.4 kcal/mol)

ion formed,atom,deprotonation enthalpy (kcal/mol)
CSCOC[S-],S,346.0